Enthalpies of isomers (computed, gas phase, 298.15 K)

C11H12ClN (±0.6 kcal/mol):

isomer,relative enthalpy (kcal/mol)
C=CC[N@]1C[C@H]1c1ccc(Cl)cc1,9.3
NCCC=C=Cc1ccc(Cl)cc1,2.9
C#CC[C@H](Cl)Cc1ccc(N)cc1,0.0

C13H13ClO (±0.2 kcal/mol):

isomer,relative enthalpy (kcal/mol)
C=CCCC(=O)/C=C\c1ccc(Cl)cc1,3.8
C=CCCC(=O)/C=C/c1ccc(Cl)cc1,0.0